Reaction enthalpies from bond strengths, calculated (isolated molecules, 298.15 K, bond dissociation enthalpies in kJ/mol, machine-learned potential, ±2 kJ/mol):

COCCO[SiH2]C(C)C + Cl → CC(C)Cl + COCCO[SiH3]; broken C-Si in COCCO[SiH2]C(C)C 355.4, Cl-H in Cl 431.1; formed C-Cl in CC(C)Cl 356.8, Si-H in COCCO[SiH3] 387.3; ΔH 786.5 - 744.1 = 42.4 kJ/mol